**Proton affinities (calculated, isolated molecules, 298.15 K, machine-learned potential, ±0.6 kcal/mol)**

CC(=O)OC1CCC(C2CC2)CC1

ion formed: atom, proton affinity (kcal/mol)
- CC(=[OH+])OC1CCC(C2CC2)CC1: O, 201.4
- CC(=O)[OH+]C1CCC(C2CC2)CC1: O, 186.8

CC(=O)OC1CCC(CN)CC1

- CC(=O)OC1CCC(C[NH3+])CC1: N, 221.3
- CC(=O)[OH+]C1CCC(CN)CC1: O, 187.1

CC(=O)OC1CCC(N(C)C)CC1

- CC(=O)OC1CCC([NH+](C)C)CC1: N, 232.5
- CC(=O)[OH+]C1CCC(N(C)C)CC1: O, 188.0

CC(=O)OC1CCC(S(C)=O)CC1

- CC(=O)OC1CCC(S(C)=[OH+])CC1: O, 217.2

CC(=O)OC1CCC(S)CC1

- CC(=[OH+])OC1CCC(S)CC1: O, 201.1
- CC(=O)OC1CCC([SH2+])CC1: S, 193.7
- CC(=O)[OH+]C1CCC(S)CC1: O, 189.1

CC(=O)OC1CCCCC1

- CC(=[OH+])OC1CCCCC1: O, 203.2
- CC(=O)[OH+]C1CCCCC1: O, 185.8

CC(C)(C)C1CCC(C#N)CC1

- CC(C)(C)C1CCC(C#[NH+])CC1: N, 195.8

CC(C)(C)C1CCC(C(=O)O)CC1

- CC(C)(C)C1CCC(C(O)=[OH+])CC1: O, 197.4

CC(C)(C)C1CCC(C(N)=O)CC1

- CC(C)(C)C1CCC(C(N)=[OH+])CC1: O, 215.1